Conformers (calculated, isolated molecules, atoms numbered as in the SMILES, hydrogens last, ±0.4 kJ/mol):

COC(=O)[C@@H](CN)CC(F)(F)F

| conformer | shape | ΔE (kJ/mol) |
| --- | --- | --- |
| 1 | C1-O2-C3-O4 -2°; O2-C3-C5-C6 106°; C3-C5-C6-N7 71°; C5-C6-N7-H19 -179°; C3-C5-C8-C9 75° | 0.0 |
| 2 | C1-O2-C3-O4 -1°; O2-C3-C5-C6 103°; C3-C5-C6-N7 -175°; C5-C6-N7-H19 -168°; C3-C5-C8-C9 78° | 0.1 |
| 3 | C1-O2-C3-O4 1°; O2-C3-C5-C6 86°; C3-C5-C6-N7 68°; C5-C6-N7-H19 -49°; C3-C5-C8-C9 178° | 3.1 |
| 4 | C1-O2-C3-O4 0°; O2-C3-C5-C6 96°; C3-C5-C6-N7 -172°; C5-C6-N7-H19 -65°; C3-C5-C8-C9 80° | 4.4 |
| 5 | C1-O2-C3-O4 4°; O2-C3-C5-C6 -80°; C3-C5-C6-N7 75°; C5-C6-N7-H19 177°; C3-C5-C8-C9 70° | 5.6 |

O=[N+]([O-])c1cccc(CO)n1

| conformer | shape | ΔE (kJ/mol) |
| --- | --- | --- |
| 1 | O1-N2-C4-C5 0°; C7-C8-C9-O10 180°; C8-C9-O10-H17 0°; hydrogen bond O10-H···N11 2.01 Å | 0.0 |
| 2 | O1-N2-C4-C5 -2°; C7-C8-C9-O10 1°; C8-C9-O10-H17 179° | 3.8 |